## Calculated geometry and vibrations of CNc1nc(/C=N\c2cccc(S(C)(=O)=O)c2)cs1, C12H13N3O2S2 (isolated molecules, Å, at the energy minimum)

Harmonic vibrations (cm^-1): 17, 25, 32, 54, 98, 115, 119, 126, 159, 175, 216, 226, 249, 260, 284, 296, 316, 330, 380, 421, 428, 447, 462, 510, 512, 537, 547, 583, 609, 618, 682, 693, 700, 728, 752, 775, 804, 834, 865, 886, 916, 929, 965, 975, 979, 995, 997, 1012, 1052, 1101, 1113, 1141, 1153, 1177, 1181, 1185, 1227, 1254, 1299, 1336, 1351, 1366, 1386, 1414, 1454, 1455, 1459, 1463, 1490, 1502, 1511, 1530, 1540, 1603, 1620, 1637, 1686, 3043, 3059, 3114, 3127, 3159, 3166, 3175, 3189, 3203, 3204, 3215, 3254, 3637
Zero-point energy: 151.4 kcal/mol
Entropy at 298.15 K (vibrations below 60 cm^-1 counted as 60): 574.9 J/(mol K)
Rotational constants (GHz): 0.494, 0.233, 0.193

32
CNc1nc(/C=N\c2cccc(S(C)(=O)=O)c2)cs1 C12H13N3O2S2
N -2.9175 1.1761 -1.1475
H 2.0965 1.8210 4.0735
C -2.6642 0.8473 0.2506
C 1.2412 -0.4957 -2.9120
H 0.0355 1.0595 -4.9311
H -3.4990 1.9775 -1.3170
H -0.1405 -1.7612 2.8767
H -2.3608 -0.1933 0.3218
C 0.3673 -2.7387 1.0166
S 0.6003 0.9711 2.5210
C 0.2783 -1.6595 1.8864
C 1.2364 -0.2284 0.1686
H -3.5859 0.9889 0.8070
C -1.9088 0.9856 -2.0381
C -0.4546 0.9408 -3.9799
S -1.9633 1.6910 -3.6425
O -0.4450 0.7074 3.4683
N -0.8619 0.2566 -1.7959
C 2.1347 0.9699 3.3969
C 0.7285 -0.4179 1.4451
H -1.8755 1.4673 0.6789
H 0.9519 -3.4083 -0.9442
H 2.9467 1.0816 2.6840
H 1.5350 0.7574 -0.1587
H 0.0296 -3.7150 1.3336
C -0.0284 0.2310 -2.8931
H 1.7616 -0.4436 -3.8660
C 0.8819 -2.5710 -0.2641
H 2.2214 0.0405 3.9526
O 0.5581 2.1610 1.7189
N 1.8148 -1.1866 -2.0037
C 1.2858 -1.3122 -0.7067